Relaxed molecules, computed positions (Å). Atoms in the order of the SMILES, hydrogens last

atom x y z
C1 0.533 -2.821 1.044
C2 -0.225 -1.568 0.732
O3 -0.874 -1.532 -0.548
C4 0.219 -0.637 -0.304
C5 -0.074 0.846 -0.345
C6 -1.291 1.213 0.497
C7 -0.330 1.220 -1.804
C8 1.160 1.584 0.171
H9 -0.153 -3.629 1.296
H10 1.123 -3.128 0.183
H11 1.200 -2.664 1.891
H12 -0.844 -1.175 1.531
H13 1.121 -0.918 -0.847
H14 -1.545 2.260 0.336
H15 -2.151 0.605 0.219
H16 -1.097 1.078 1.561
H17 -1.198 0.684 -2.188
H18 0.529 0.969 -2.428
H19 -0.516 2.291 -1.898
H20 1.007 2.662 0.114
H21 1.365 1.324 1.211
H22 2.042 1.338 -0.423

Bonds of each atom but hydrogen, with their lengths:
C1: C2 1.497, H9 1.089, H10 1.088, H11 1.089
C2: C1 1.497, O3 1.436, C4 1.462, H12 1.084
O3: C2 1.436, C4 1.434
C4: C2 1.462, O3 1.434, C5 1.512, H13 1.090
C5: C4 1.512, C6 1.525, C7 1.528, C8 1.528
C6: C5 1.525, H14 1.089, H15 1.089, H16 1.090
C7: C5 1.528, H17 1.090, H18 1.091, H19 1.091
C8: C5 1.528, H20 1.090, H21 1.091, H22 1.091

SMILES: C[C@@H]1O[C@H]1C(C)(C)C


atom x y z
C1 -0.627 -4.655 -1.637
C2 -0.751 -3.204 -1.644
C3 -0.844 -2.000 -1.633
C4 -0.997 -0.590 -1.680
N5 -0.481 0.130 -0.753
O6 -0.772 1.482 -1.028
C7 -0.265 2.347 -0.099
O8 -0.468 3.515 -0.263
C9 0.507 1.766 1.055
C10 0.982 2.890 1.969
C11 1.740 2.355 3.100
N12 2.337 1.911 3.985
H13 0.095 -4.978 -2.384
H14 -0.292 -5.002 -0.662
H15 -1.584 -5.120 -1.861
H16 -1.546 -0.130 -2.495
H17 -0.124 1.056 1.588
H18 1.344 1.183 0.671
H19 1.609 3.589 1.421
H20 0.134 3.457 2.349

Bonds of each atom but hydrogen, with their lengths:
C1: C2 1.456, H13 1.088, H14 1.088, H15 1.087
C2: C1 1.456, C3 1.208
C3: C2 1.208, C4 1.419
C4: C3 1.419, N5 1.282, H16 1.085
N5: C4 1.282, O6 1.410
O6: N5 1.410, C7 1.367
C7: O6 1.367, O8 1.197, C9 1.505
O8: C7 1.197
C9: C7 1.505, C10 1.525, H17 1.089, H18 1.090
C10: C9 1.525, C11 1.463, H19 1.087, H20 1.089
C11: C10 1.463, N12 1.156
N12: C11 1.156

Double bonds: C4=N5, C7=O8
Triple bonds: C2#C3, C11#N12

SMILES: CC#C/C=N/OC(=O)CCC#N


atom x y z
N1 -0.048 -3.606 1.615
C2 0.308 -2.380 1.038
C3 0.970 -1.405 1.785
C4 1.267 -0.169 1.227
C5 0.922 0.138 -0.089
C6 1.200 1.495 -0.674
Si7 -0.195 2.684 -0.288
C8 -1.817 1.964 -0.911
O9 -1.654 1.684 -2.308
C10 0.254 -0.841 -0.827
C11 -0.048 -2.080 -0.278
H12 -0.142 -4.355 0.947
H13 0.548 -3.884 2.377
H14 1.251 -1.618 2.809
H15 1.783 0.569 1.828
H16 1.299 1.431 -1.760
H17 2.137 1.900 -0.287
H18 -0.313 2.870 1.176
H19 0.040 4.000 -0.921
H20 -2.049 1.050 -0.354
H21 -2.634 2.672 -0.742
H22 -2.480 1.332 -2.643
H23 -0.037 -0.625 -1.847
H24 -0.565 -2.823 -0.872

Bonds of each atom but hydrogen, with their lengths:
N1: C2 1.401, H12 1.008, H13 1.007
C2: N1 1.401, C3 1.395, C11 1.396
C3: C2 1.395, C4 1.388, H14 1.083
C4: C3 1.388, C5 1.395, H15 1.083
C5: C4 1.395, C6 1.504, C10 1.396
C6: C5 1.504, Si7 1.873, H16 1.092, H17 1.092
Si7: C6 1.873, C8 1.881, H18 1.480, H19 1.479
C8: Si7 1.881, O9 1.434, H20 1.095, H21 1.094
O9: C8 1.434, H22 0.958
C10: C5 1.396, C11 1.388, H23 1.082
C11: C2 1.396, C10 1.388, H24 1.083

Aromatic bonds: C2:C3, C2:C11, C3:C4, C4:C5, C5:C10, C10:C11

SMILES: Nc1ccc(C[SiH2]CO)cc1